## Computed geometry of c1nncc(CN[C@@H]2CCO[C@H]3CCC[C@@H]3C2)n1, C13H20N4O (gas phase, Å, at the energy minimum)

38
c1nncc(CN[C@@H]2CCO[C@H]3CCC[C@@H]3C2)n1
H -3.5534 -1.6804 -2.2863
C -1.0749 -0.3105 -1.1403
C 2.1364 -2.7382 2.8551
H 0.2891 2.0028 -2.3755
H -0.7042 3.6698 -0.6524
C -3.3188 -1.2645 -1.3082
H -0.8985 -0.1893 -2.2152
H -4.0300 -1.6910 -0.6037
C 1.7715 -0.1844 2.8090
H 1.5979 0.8816 2.8052
H -3.4192 0.6502 -2.3622
C -0.6212 2.5888 -0.5571
H 1.7660 0.3573 -1.7222
N 2.6464 -2.1160 1.7821
H -4.2702 0.6742 -0.8245
H 2.7895 1.8499 -0.1080
C -1.8673 -1.5959 -0.9000
H -1.4535 -2.4444 -1.4432
C 0.2336 -0.2568 -0.3666
H -1.8195 -1.8413 0.1640
C 1.2341 0.7910 -0.8611
H 0.7123 -1.2396 -0.3858
H 3.2139 -0.7352 -0.2145
H 1.3671 2.8755 -1.3133
N 2.1921 1.0990 0.2082
C 0.5965 2.0995 -1.3333
C 2.4576 -0.8078 1.7569
C 3.0261 -0.0279 0.6016
O -1.8328 2.0752 -1.0832
C -3.3981 0.2762 -1.3383
H -0.5339 2.3498 0.5091
H 2.2682 -3.8097 2.9108
N 1.4774 -2.1890 3.8644
H -0.0037 -0.0502 0.6813
C -2.0974 0.7451 -0.7060
H 3.9972 0.3563 0.9219
N 1.2928 -0.8635 3.8385
H -2.1692 0.6932 0.3926

Rotational constants (GHz): 0.654, 0.266, 0.222